# Computed isomers (isolated molecules, 298.15 K)

## C7H3F6NO2 (±3 kJ/mol)

isomer,relative enthalpy (kJ/mol)
FC(F)(F)Oc1cccnc1OC(F)(F)F,0
FC(F)(F)Oc1ccncc1OC(F)(F)F,21

## C4H8BrNO (±0.7 kJ/mol)

isomer,relative enthalpy (kJ/mol)
COC[C@@H]1N[C@@H]1Br,5
COC[C@@H]1N[C@H]1Br,0

## C5H10N2O2 (±0.8 kJ/mol)

isomer,relative enthalpy (kJ/mol)
CO/C(C)=N/CC(N)=O,0
CO/C(C)=N\CC(N)=O,16

## C4H7NOSSi (±1.5 kJ/mol)

isomer,relative enthalpy (kJ/mol)
CSc1cc([SiH3])on1,122
N#CCC(=O)SC[SiH3],0

## C8H11NO2 (±0.9 kJ/mol)

isomer,relative enthalpy (kJ/mol)
C=CO[C@@H](/C=C/C#N)CCO,0
C=CO[C@@H](/C=C\C#N)CCO,0

## C13H12BrClS (±3 kJ/mol)

isomer,relative enthalpy (kJ/mol)
Clc1ccc([C@@H](Br)CCc2cccs2)cc1,0
Clc1ccc(CC[C@@H](Br)c2cccs2)cc1,1